Conformers, computed (isolated molecules, atoms numbered as in the SMILES, hydrogens last, machine-learned potential, ±0.4 kJ/mol)

CO/C(C[Si](C)(C)C)=N/CC(N)=O

conformer  shape                                                                                           energy above the lowest (kJ/mol)
1          C1-O2-C3-C4 178°; O2-C3-C4-Si5 -81°; C3-C4-Si5-C6 -58°; C3-N9-C10-C11 179°; N9-C10-C11-N12 -1°  0.0
2          C1-O2-C3-C4 -178°; O2-C3-C4-Si5 81°; C3-C4-Si5-C6 -65°; C3-N9-C10-C11 173°; N9-C10-C11-N12 2°   0.0
3          C1-O2-C3-C4 -176°; O2-C3-C4-Si5 93°; C3-C4-Si5-C6 101°; C3-N9-C10-C11 120°; N9-C10-C11-N12 15°  3.1

CO/C(C[Si](C)(C)C)=N/CCC#N

conformer  shape                                                                                             energy above the lowest (kJ/mol)
1          C1-O2-C3-C4 -178°; O2-C3-C4-Si5 86°; C3-C4-Si5-C6 63°; C3-N9-C10-C11 -109°; N9-C10-C11-C12 68°    0.0
2          C1-O2-C3-C4 -180°; O2-C3-C4-Si5 49°; C3-C4-Si5-C6 152°; C3-N9-C10-C11 106°; N9-C10-C11-C12 -74°   0.8
3          C1-O2-C3-C4 -178°; O2-C3-C4-Si5 80°; C3-C4-Si5-C6 57°; C3-N9-C10-C11 180°; N9-C10-C11-C12 180°    1.1
4          C1-O2-C3-C4 -177°; O2-C3-C4-Si5 84°; C3-C4-Si5-C6 -60°; C3-N9-C10-C11 -99°; N9-C10-C11-C12 -177°  3.2
5          C1-O2-C3-C4 -180°; O2-C3-C4-Si5 80°; C3-C4-Si5-C6 -62°; C3-N9-C10-C11 -172°; N9-C10-C11-C12 63°   3.3

CO/C(C[Si](C)(C)C)=N\CCF

conformer  shape                                                                                           energy above the lowest (kJ/mol)
1          C1-O2-C3-C4 -1°; O2-C3-C4-Si5 177°; C3-C4-Si5-C6 -61°; C3-N9-C10-C11 178°; N9-C10-C11-F12 180°  0.0
2          C1-O2-C3-C4 20°; O2-C3-C4-Si5 89°; C3-C4-Si5-C6 -179°; C3-N9-C10-C11 -106°; N9-C10-C11-F12 66°  0.4
3          C1-O2-C3-C4 16°; O2-C3-C4-Si5 92°; C3-C4-Si5-C6 65°; C3-N9-C10-C11 -180°; N9-C10-C11-F12 180°   1.0
4          C1-O2-C3-C4 13°; O2-C3-C4-Si5 179°; C3-C4-Si5-C6 -63°; C3-N9-C10-C11 112°; N9-C10-C11-F12 -68°  2.5
5          C1-O2-C3-C4 10°; O2-C3-C4-Si5 178°; C3-C4-Si5-C6 63°; C3-N9-C10-C11 -87°; N9-C10-C11-F12 -176°  3.2

CO/C(C[Si](C)(C)C)=N/CNC(C)=O

conformer  shape                                                                                             energy above the lowest (kJ/mol)
1          C1-O2-C3-C4 -177°; O2-C3-C4-Si5 87°; C3-C4-Si5-C6 64°; C3-N9-C10-N11 -106°; N9-C10-N11-C12 99°    0.0
2          C1-O2-C3-C4 -178°; O2-C3-C4-Si5 80°; C3-C4-Si5-C6 -65°; C3-N9-C10-N11 177°; N9-C10-N11-C12 -177°  4.2
3          C1-O2-C3-C4 -178°; O2-C3-C4-Si5 82°; C3-C4-Si5-C6 180°; C3-N9-C10-N11 174°; N9-C10-N11-C12 -169°  4.4
4          C1-O2-C3-C4 178°; O2-C3-C4-Si5 -78°; C3-C4-Si5-C6 -48°; C3-N9-C10-N11 -175°; N9-C10-N11-C12 175°  4.5

CO/C(C[Si](C)(C)C)=N\CNC(C)=O

conformer  shape                                                                                            energy above the lowest (kJ/mol)
1          C1-O2-C3-C4 13°; O2-C3-C4-Si5 93°; C3-C4-Si5-C6 -170°; C3-N9-C10-N11 -180°; N9-C10-N11-C12 174°  0.0
2          C1-O2-C3-C4 15°; O2-C3-C4-Si5 92°; C3-C4-Si5-C6 67°; C3-N9-C10-N11 178°; N9-C10-N11-C12 178°     0.0
3          C1-O2-C3-C4 16°; O2-C3-C4-Si5 91°; C3-C4-Si5-C6 -53°; C3-N9-C10-N11 176°; N9-C10-N11-C12 -177°   0.1
4          C1-O2-C3-C4 -3°; O2-C3-C4-Si5 179°; C3-C4-Si5-C6 -61°; C3-N9-C10-N11 -179°; N9-C10-N11-C12 172°  0.4

CO/C(C[Si](C)(C)C)=N/Cc1ccco1

conformer  shape                                                                                           energy above the lowest (kJ/mol)
1          C1-O2-C3-C4 -178°; O2-C3-C4-Si5 66°; C3-C4-Si5-C6 31°; C3-N9-C10-C11 78°; N9-C10-C11-C12 -121°  0.0
2          C1-O2-C3-C4 -178°; O2-C3-C4-Si5 81°; C3-C4-Si5-C6 -65°; C3-N9-C10-C11 -85°; N9-C10-C11-C12 2°   2.2
3          C1-O2-C3-C4 -178°; O2-C3-C4-Si5 80°; C3-C4-Si5-C6 57°; C3-N9-C10-C11 178°; N9-C10-C11-C12 1°    2.7
4          C1-O2-C3-C4 178°; O2-C3-C4-Si5 -85°; C3-C4-Si5-C6 59°; C3-N9-C10-C11 100°; N9-C10-C11-C12 111°  2.8